Molecules in contact (computed, gas phase, best geometry found, against the relaxed molecules far apart, ±0.4 kJ/mol)

{"pair": "CC(C)[C@@H](C)F with trimethylamine (CN(C)C)", "binding_energy_kj_per_mol": 14.3, "closest_contact": "H···H 2.62 Å"}